Conformers (calculated, gas phase, atoms numbered as in the SMILES, hydrogens last, ±0.1 kcal/mol):

C/C(=C\P(C)C)c1ccc([N+](=O)[O-])cc1

| conformer | shape | relative energy (kcal/mol) |
| --- | --- | --- |
| 1 | C2-C3-P4-C5 124°; C1-C2-C7-C8 149°; C9-C10-N11-O12 1° | 0.00 |
| 2 | C2-C3-P4-C5 100°; C1-C2-C7-C8 148°; C9-C10-N11-O12 -2° | 0.14 |
| 3 | C2-C3-P4-C5 63°; C1-C2-C7-C8 -147°; C9-C10-N11-O12 -1° | 5.26 |

C/C(=C\P(C)C)c1cccs1

| conformer | shape | relative energy (kcal/mol) |
| --- | --- | --- |
| 1 | C2-C3-P4-C5 130°; C1-C2-C7-C8 5° | 0.00 |
| 2 | C2-C3-P4-C5 132°; C1-C2-C7-C8 157° | 1.12 |
| 3 | C2-C3-P4-C5 124°; C1-C2-C7-C8 -163° | 1.17 |
| 4 | C2-C3-P4-C5 130°; C1-C2-C7-C8 -180° | 1.28 |

C/C(=C/S(C)(=O)=O)B(O)O

| conformer | shape | relative energy (kcal/mol) |
| --- | --- | --- |
| 1 | C2-C3-S4-C5 -70°; C1-C2-B8-O9 158°; C2-B8-O9-H18 -2°; C2-B8-O10-H19 179°; hydrogen bond O9-H···O6 1.76 Å | 0.00 |
| 2 | C2-C3-S4-C5 66°; C1-C2-B8-O9 27°; C2-B8-O9-H18 0°; C2-B8-O10-H19 1°; hydrogen bond O10-H···O7 1.80 Å | 3.90 |
| 3 | C2-C3-S4-C5 97°; C1-C2-B8-O9 -69°; C2-B8-O9-H18 179°; C2-B8-O10-H19 -179° | 4.94 |